## Conformers, computed (isolated molecules, atoms numbered as in the SMILES, hydrogens last, ±0.1 kcal/mol)

### C1CC[C@@H]2CCCNC[C@H]2NC1

conformer  shape                    relative energy (kcal/mol)
1          differs in other angles  0.00
2          differs in other angles  0.64
3          differs in other angles  1.01
4          differs in other angles  3.07
5          differs in other angles  4.27

### C[Si](C)(C)c1occc1C(=O)Oc1cccc2nncnc12

conformer  shape                                                                              relative energy (kcal/mol)
1          C1-Si2-C5-O6 1°; C8-C9-C10-O11 176°; C9-C10-O12-C13 -170°; C10-O12-C13-C14 -117°   0.00
2          C1-Si2-C5-O6 -1°; C8-C9-C10-O11 178°; C9-C10-O12-C13 -173°; C10-O12-C13-C14 -115°  0.00
3          C1-Si2-C5-O6 118°; C8-C9-C10-O11 -6°; C9-C10-O12-C13 172°; C10-O12-C13-C14 112°    0.33

### OCc1cccc2cc(F)[nH]c12

conformer  shape                                                                  relative energy (kcal/mol)
1          H13-O1-C2-C3 -62°; O1-C2-C3-C4 137°                                    0.00
2          H13-O1-C2-C3 180°; O1-C2-C3-C4 -144°; hydrogen bond N11-H···O1 2.22 Å  1.17

### CO[C@@H]1[C@@H]2CCNC[C@@H]2CCC[C@H]1OC1CCCCC1

conformer  shape                                                                                                                       relative energy (kcal/mol)
1          C1-O2-C3-C4 -120°; C12-C13-O14-C15 -87°; C13-O14-C15-C16 -83°; C3 on C4 equatorial; C10 on C9 axial; O14 on C15 axial       0.00
2          C1-O2-C3-C4 -88°; C12-C13-O14-C15 -91°; C13-O14-C15-C16 154°                                                                3.68
3          C1-O2-C3-C4 -88°; C12-C13-O14-C15 -118°; C13-O14-C15-C16 76°                                                                3.92
4          C1-O2-C3-C4 -140°; C12-C13-O14-C15 52°; C13-O14-C15-C16 -105°; C3 on C4 equatorial; C10 on C9 axial; O14 on C15 equatorial  5.67